## Geometry, calculated (gas phase, Å, at the energy minimum)

19
C6H9FO2S
H -0.075 -2.005 -0.801
H -1.625 -0.101 3.360
H 1.306 -0.694 -3.733
H 0.939 -0.135 2.696
S -0.570 1.644 2.077
C 0.446 -0.528 -1.799
C 0.719 0.213 -0.698
C 0.805 0.496 1.820
O -0.002 -1.776 -1.763
C 0.530 -0.361 0.615
F 1.094 1.243 -3.230
C 0.610 -0.044 -3.203
H -2.772 1.047 2.640
O 0.113 -1.517 0.777
H -2.043 -0.222 1.636
C -1.872 0.462 2.463
H -0.354 -0.068 -3.710
H 1.685 1.118 1.666
H 1.065 1.226 -0.812

Structure: CSCC(=O)/C=C(\O)CF

16
C5H7ClO2S
C -2.134 1.236 0.742
H -0.899 -2.173 -0.019
C -0.878 -1.200 0.470
O 0.920 0.183 1.161
H 2.258 0.711 0.458
C 1.084 -0.652 -1.031
H -2.316 0.979 1.783
H -1.176 1.741 0.650
C 2.266 -0.013 -1.230
Cl 3.114 -0.143 -2.712
O 2.866 0.737 -0.342
C 0.440 -0.512 0.251
H -2.924 1.895 0.390
S -2.205 -0.236 -0.293
H -1.058 -1.314 1.537
H 0.644 -1.241 -1.816

Structure: CSCC(=O)/C=C(\O)Cl

27
C12H11NO2S
C -0.170 0.714 0.834
C 1.996 -0.880 -5.157
O 0.148 0.085 3.079
C 0.183 0.140 -2.077
H -1.284 2.789 2.181
H -0.676 1.389 0.165
H 1.068 -0.827 2.070
H -2.369 -0.868 3.255
H -1.245 2.034 3.797
N 2.270 -1.013 -6.274
O 1.353 -1.053 1.146
H -4.111 -0.573 3.413
C 2.487 -1.255 -2.787
H 3.377 -1.795 -3.073
C 2.158 -1.095 -1.450
C 0.503 -0.019 -3.415
C 0.696 -0.220 0.348
C 1.660 -0.714 -3.772
S -3.078 1.286 2.413
H 2.789 -1.512 -0.679
H -0.726 0.658 -1.810
C 1.010 -0.389 -1.083
H -0.139 0.384 -4.184
C -1.391 1.856 2.733
C -3.124 -0.132 3.522
C -0.405 0.826 2.253
H -2.981 0.185 4.552

Structure: CSCC(=O)/C=C(\O)c1ccc(C#N)cc1

26
C11H11ClO2S
C -0.497 -1.826 1.230
H 1.586 3.270 0.181
O -1.630 0.848 -0.947
H 0.556 -1.607 1.330
C -2.409 -3.106 1.893
H 2.809 4.068 -0.835
H 1.317 -0.567 -0.350
C 1.071 1.220 -1.568
C 0.603 0.140 -0.740
S 3.438 1.799 -0.323
Cl -3.101 -4.369 2.848
C -0.727 0.004 -0.463
O 0.308 2.071 -2.051
H 3.125 3.791 0.889
C -2.660 -1.350 0.285
H -3.279 -0.764 -0.377
H 2.721 2.067 -2.614
H 2.965 0.371 -2.125
C 2.552 1.334 -1.828
H -4.276 -2.588 0.981
C 2.651 3.387 -0.002
C -1.293 -1.074 0.363
H -0.438 -3.420 2.673
C -3.221 -2.368 1.043
C -1.048 -2.842 1.995
H -1.123 1.510 -1.488

Structure: CSCC(=O)/C=C(\O)c1ccc(Cl)cc1

26
C8H14O3Si
H -2.036 -1.588 -2.937
C -0.825 0.267 -1.486
C -0.712 0.402 2.316
H 2.581 -0.221 1.916
H 2.737 0.070 0.186
H -1.117 -0.591 2.147
H -0.255 0.429 3.308
H 1.766 -1.292 0.766
H 0.411 3.320 1.583
H -0.175 -3.633 -1.564
C -1.670 -2.069 -2.034
H -1.218 0.582 -2.443
O -0.133 2.432 -1.174
C 1.202 2.570 1.509
O -0.620 -3.620 -3.529
C -0.972 -1.119 -1.080
C -0.743 -3.204 -2.405
H -1.531 1.123 2.312
O -0.541 -1.556 -0.019
H -2.509 -2.507 -1.487
C 2.047 -0.261 0.964
C -0.208 1.167 -0.686
H 0.320 2.990 -0.536
H 1.976 2.943 0.832
Si 0.565 0.859 1.042
H 1.662 2.508 2.497

Structure: C[Si](C)(C)/C(O)=C\C(=O)CC=O

28
C9H15NO2Si
C 0.301 -0.613 1.272
H 0.286 -0.680 3.401
H 1.442 -0.430 -2.687
Si -0.263 0.954 -1.566
O 1.481 2.572 -0.080
C 0.023 2.432 -2.699
H 1.647 -1.490 2.670
C 0.804 1.394 -0.035
O -0.443 -1.104 0.431
C 0.571 -1.334 2.575
H 1.066 2.548 -3.001
C 0.083 -3.345 3.912
C 0.379 -0.541 -2.468
H 0.117 -3.307 1.825
H -1.249 -2.494 2.548
N 0.305 -3.868 4.919
H -0.145 -0.638 -3.421
H -0.548 2.277 -3.617
H -2.353 0.053 -0.582
H 1.301 3.009 -0.917
H 1.608 1.039 1.881
H 0.232 -1.454 -1.898
H -0.327 3.376 -2.275
C 0.967 0.666 1.092
C -2.082 0.920 -1.178
H -2.648 0.894 -2.111
C -0.178 -2.659 2.648
H -2.377 1.822 -0.640

Structure: C[Si](C)(C)/C(O)=C\C(=O)CCC#N